**Calculated tautomeric equilibria (gas phase, 298.15 K, ±1.5 kJ/mol)**

| tautomer A | tautomer B | ΔH (A to B) (kJ/mol) | ΔG (A to B) (kJ/mol) | B at equilibrium (%) |
| --- | --- | --- | --- | --- |
| N#CCCC=N | N#CCC=CN | 9 | 8 | 4 |
| NC(O)=COCCO | NC(=O)COCCO | -99 | -100 | >99 |
| N=C(O)COCCO | NC(=O)COCCO | -59 | -57 | >99 |
| [N-]=[N+]=CC(O)=CB(O)O | [N-]=[N+]=CC(=O)CB(O)O | -31 | -32 | >99 |
| CC(C)(C=C(N)O)CN | CC(C)(CN)CC(N)=O | -117 | -114 | >99 |
| CC(C)(CN)CC(=N)O | CC(C)(CN)CC(N)=O | -49 | -50 | >99 |
| C=CC(O)=CC#CC | C=CC(=O)CC#CC | 0 | -3 | 80 |
| CSC=C(O)C=[N+]=[N-] | CSCC(=O)C=[N+]=[N-] | -46 | -47 | >99 |
| [C-]#[N+]CCC(=C)O | [C-]#[N+]CCC(C)=O | -48 | -52 | >99 |
| [C-]#[N+]CC=C(C)O | [C-]#[N+]CCC(C)=O | -48 | -51 | >99 |
| CC(O)=NC(Br)CO | CC(=O)NC(Br)CO | -52 | -55 | >99 |
| C=C(O)NC(Br)CO | CC(=O)NC(Br)CO | -93 | -98 | >99 |